Computed geometry (gas phase, Å, at the energy minimum)

17
C7H7NO2
C 1.433 -0.303 0.151
H 0.254 0.182 -1.583
C -0.885 0.937 1.516
C -2.718 2.026 -1.235
H 1.853 -3.423 0.610
H -3.399 2.633 -1.777
O 0.189 -2.285 -0.440
C 0.389 0.536 -0.563
C -0.995 0.502 0.115
C 1.148 -1.778 0.085
H 1.524 -0.025 1.203
O 2.110 -2.496 0.690
H -1.349 -0.530 0.119
H 0.724 1.571 -0.608
H 2.417 -0.142 -0.288
C -1.956 1.334 -0.611
N -0.739 1.259 2.616

Structure: C#C[C@H](C#N)CCC(=O)O